Computed conformers of C1C[C@@H]2CSC[C@]2(CN2CC[C@@H]3CC[C@H]3C2)CCS1 (isolated molecules, atoms numbered as in the SMILES, hydrogens last, ±0.1 kcal/mol)

conformer: shape | relative energy (kcal/mol)
- 1: C6-C7-C8-N9 -57°; C7-C8-N9-C10 113°; C8 on N9 equatorial; C13 on C12 equatorial; C14 on C15 equatorial | 0.00
- 2: C6-C7-C8-N9 -60°; C7-C8-N9-C10 -115°; C8 on N9 axial; C13 on C12 equatorial; C14 on C15 equatorial | 0.68
- 3: C6-C7-C8-N9 58°; C7-C8-N9-C10 110°; C8 on N9 equatorial; C13 on C12 equatorial; C14 on C15 equatorial | 0.80
- 4: C6-C7-C8-N9 -60°; C7-C8-N9-C10 117°; C8 on N9 equatorial; C13 on C12 equatorial; C14 on C15 equatorial | 1.02